Electron affinities of radicals, calculated (isolated molecules, 298.15 K, from a machine-learned potential, ±0.5 kcal/mol):

{"radical": "[CH2]C(=O)CSCCc1ccccc1", "anion": "[CH2-]C(=O)CSCCc1ccccc1", "electron_affinity_kcal_per_mol": 52.6}
{"radical": "CC(=O)[CH]SCCc1ccccc1", "anion": "CC(=O)[CH-]SCCc1ccccc1", "electron_affinity_kcal_per_mol": 45.1}
{"radical": "COC(=O)[CH]CC(C)N", "anion": "COC(=O)[CH-]CC(C)N", "electron_affinity_kcal_per_mol": 42.0}
{"radical": "COC(=O)CCC(C)[NH]", "anion": "COC(=O)CCC(C)[NH-]", "electron_affinity_kcal_per_mol": 24.8}
{"radical": "[NH]N=COc1ccccc1", "anion": "[NH-]N=COc1ccccc1", "electron_affinity_kcal_per_mol": 35.7}
{"radical": "CC(CC[NH])ON=O", "anion": "CC(CC[NH-])ON=O", "electron_affinity_kcal_per_mol": 24.2}